# Computed isomers (gas phase, 298.15 K)

## C13H11FO (±0.011 eV)

isomer: ΔH relative to the lowest isomer listed (eV)
Fc1ccc(/C=C/Cc2ccco2)cc1: 0.000
Fc1ccc(/C=C\Cc2ccco2)cc1: 0.045

## C15H13ClO (±0.012 eV)

C/C(=C\Oc1ccccc1)c1ccc(Cl)cc1: 0.000
C/C(=C/Oc1ccccc1)c1ccc(Cl)cc1: 0.036

## C8H8ClO4P (±0.01 eV)

O=P(O)(O)O/C=C\c1ccc(Cl)cc1: 0.000
O=P(O)(O)O/C=C/c1ccc(Cl)cc1: 0.020

## C6H8O3 (±0.018 eV)

C#CC[C@@H](O)OC(C)=O: 0.000
C#C[C@@H](CO)OC(C)=O: 0.494
COC(=O)C#CCCO: 0.654

## C10H12O4S (±0.03 eV)

CC(=O)Oc1cc(C)cc(S(C)(=O)=O)c1: 0.000
CC(=O)CCOS(=O)(=O)c1ccccc1: 0.379
COS(=O)(=O)c1cccc(CC(C)=O)c1: 0.452
COc1cc(C(C)=O)cc(S(C)(=O)=O)c1: 0.723

## C4H2F3N3 (±0.02 eV)

FC(F)(F)c1ncncn1: 0.000
FC(F)(F)c1cncnn1: 1.117
FC(F)(F)c1cnncn1: 1.130
FC(F)(F)c1nccnn1: 1.160
Fc1ncnnc1C(F)F: 1.363
FC(F)(F)c1ccnnn1: 1.783
FC(F)(F)c1cnnnc1: 1.795

## C6H11N3O3 (±0.01 eV)

CO/C(CC(N)=O)=N/CC(N)=O: 0.000
CO/C(CC(N)=O)=N\CC(N)=O: 0.076

## C7H10N2O (±0.02 eV)

CCN1C[C@@H](C#N)CC1=O: 0.000
C[C@@H]1CCN(C#N)C(=O)C1: 0.285
CC[C@@H]1CC(=O)N(C#N)C1: 0.313
C#CN1C[C@@H](CN)CC1=O: 1.902